Relaxed molecules, calculated positions (Å). Atoms in the order of the SMILES, hydrogens last

## COC[C@@H]1CC[C@@H]1C1CCC1

atom x y z
C1 -0.69 0.06 -3.39
O2 -0.43 0.80 -2.22
C3 0.82 0.47 -1.66
C4 1.00 1.26 -0.39
C5 2.29 1.03 0.42
C6 1.46 1.19 1.71
C7 0.18 0.90 0.88
C8 -0.26 -0.54 0.99
C9 -0.96 -0.98 2.29
C10 -1.89 -1.87 1.44
C11 -1.51 -1.02 0.22
H12 -0.67 -1.01 -3.19
H13 0.05 0.28 -4.17
H14 -1.67 0.34 -3.75
H15 1.62 0.70 -2.37
H16 0.86 -0.61 -1.45
H17 0.88 2.32 -0.62
H18 2.66 0.01 0.31
H19 3.12 1.72 0.26
H20 1.48 2.22 2.07
H21 1.67 0.52 2.54
H22 -0.68 1.55 1.07
H23 0.58 -1.22 0.79
H24 -1.51 -0.14 2.73
H25 -0.36 -1.45 3.07
H26 -2.94 -1.93 1.72
H27 -1.49 -2.88 1.36
H28 -1.37 -1.52 -0.74
H29 -2.21 -0.19 0.07

## COCc1cccc(/C=C/N(C)C)c1

atom x y z
C1 -2.77 -1.71 3.12
O2 -2.52 -2.87 2.36
C3 -2.03 -2.56 1.07
C4 -0.67 -1.93 1.07
C5 0.35 -2.49 1.85
C6 1.60 -1.89 1.87
C7 1.85 -0.75 1.11
C8 0.85 -0.18 0.32
C9 1.15 1.01 -0.48
C10 0.45 1.39 -1.56
N11 0.61 2.54 -2.30
C12 0.36 2.42 -3.72
C13 1.74 3.38 -1.96
C14 -0.42 -0.78 0.33
H15 -1.86 -1.14 3.30
H16 -3.50 -1.07 2.61
H17 -3.18 -2.04 4.07
H18 -2.01 -3.51 0.53
H19 -2.74 -1.90 0.55
H20 0.15 -3.37 2.44
H21 2.40 -2.31 2.47
H22 2.83 -0.29 1.13
H23 2.01 1.59 -0.16
H24 -0.36 0.76 -1.92
H25 0.22 3.41 -4.15
H26 1.19 1.93 -4.25
H27 -0.55 1.84 -3.88
H28 1.69 4.29 -2.56
H29 1.68 3.66 -0.91
H30 2.70 2.89 -2.14
H31 -1.23 -0.33 -0.22